**Conformers (computed, isolated molecules, atoms numbered as in the SMILES, hydrogens last, from a machine-learned potential, ±0.4 kJ/mol)**

**C[S@](=O)[C@@H](Br)CO**

conformer	shape	energy above the lowest (kJ/mol)
1	C1-S2-C4-Br5 -62°; S2-C4-C6-O7 68°; C4-C6-O7-H14 -53°; hydrogen bond O7-H···O3 1.94 Å	0.00
2	C1-S2-C4-Br5 47°; S2-C4-C6-O7 -71°; C4-C6-O7-H14 50°; hydrogen bond O7-H···O3 2.00 Å	6.51
3	C1-S2-C4-Br5 -69°; S2-C4-C6-O7 -77°; C4-C6-O7-H14 -63°	7.00
4	C1-S2-C4-Br5 -71°; S2-C4-C6-O7 165°; C4-C6-O7-H14 65°	9.63
5	C1-S2-C4-Br5 59°; S2-C4-C6-O7 173°; C4-C6-O7-H14 65°	9.67

**COc1ccc([C@H]2[C@@H]3[C@@H](NC(C)=O)[C@H]23)cc1**

conformer	shape	energy above the lowest (kJ/mol)
1	C1-O2-C3-C4 -180°; C5-C6-C7-C8 60°; C8-C9-N10-C11 -126°; C9-N10-C11-C12 176°	0.00
2	C1-O2-C3-C4 -179°; C5-C6-C7-C8 -125°; C8-C9-N10-C11 -95°; C9-N10-C11-C12 -179°	0.65
3	C1-O2-C3-C4 1°; C5-C6-C7-C8 -133°; C8-C9-N10-C11 153°; C9-N10-C11-C12 174°	0.74
4	C1-O2-C3-C4 0°; C5-C6-C7-C8 -124°; C8-C9-N10-C11 153°; C9-N10-C11-C12 -6°	2.73
5	C1-O2-C3-C4 -180°; C5-C6-C7-C8 -125°; C8-C9-N10-C11 153°; C9-N10-C11-C12 -8°	2.74

**CCCC(=O)N(C)CC**

conformer	shape	energy above the lowest (kJ/mol)
1	C1-C2-C3-C4 73°; C2-C3-C4-O5 6°; C3-C4-N6-C7 10°; C4-N6-C8-C9 -87°	0.00
2	C1-C2-C3-C4 -180°; C2-C3-C4-O5 0°; C3-C4-N6-C7 11°; C4-N6-C8-C9 -85°	0.19
3	C1-C2-C3-C4 72°; C2-C3-C4-O5 8°; C3-C4-N6-C7 -176°; C4-N6-C8-C9 -89°	0.41
4	C1-C2-C3-C4 -180°; C2-C3-C4-O5 -2°; C3-C4-N6-C7 -177°; C4-N6-C8-C9 -90°	0.59
5	C1-C2-C3-C4 -176°; C2-C3-C4-O5 94°; C3-C4-N6-C7 8°; C4-N6-C8-C9 -83°	2.12

**C=C(CNC1(C(F)F)CCCCCC1)c1ccc(C(=O)O)nc1**

conformer	shape	energy above the lowest (kJ/mol)
1	C1-C2-C3-N4 -10°; C2-C3-N4-C5 -179°; C3-N4-C5-C6 -167°; N4-C5-C6-F7 -176°; C1-C2-C15-C16 -147°; hydrogen bond O21-H···N22 1.99 Å	0.00
2	C1-C2-C3-N4 -126°; C2-C3-N4-C5 66°; C3-N4-C5-C6 -76°; N4-C5-C6-F7 -54°; C1-C2-C15-C16 -147°; hydrogen bond O21-H···N22 1.99 Å	3.93
3	C1-C2-C3-N4 -119°; C2-C3-N4-C5 -160°; C3-N4-C5-C6 -58°; N4-C5-C6-F7 74°; C1-C2-C15-C16 36°; hydrogen bond O21-H···N22 1.98 Å	4.41
4	C1-C2-C3-N4 -89°; C2-C3-N4-C5 -92°; C3-N4-C5-C6 71°; N4-C5-C6-F7 173°; C1-C2-C15-C16 -135°; hydrogen bond O21-H···N22 1.99 Å	8.68
5	C1-C2-C3-N4 -16°; C2-C3-N4-C5 -112°; C3-N4-C5-C6 -68°; N4-C5-C6-F7 -173°; C1-C2-C15-C16 33°; hydrogen bond O21-H···N22 1.98 Å	10.71

**CP(C)[C@@H]1C=C[C@@H](Cl)C=C1**

conformer	shape	energy above the lowest (kJ/mol)
1	C1-P2-C4-C5 -50°	0.00
2	C1-P2-C4-C5 -168°	3.91

**C=C(C)C(=O)CC(=O)OC(F)(F)F**

conformer	shape	energy above the lowest (kJ/mol)
1	C1-C2-C4-O5 180°; C2-C4-C6-C7 -179°; C4-C6-C7-O8 -100°; C6-C7-O9-C10 -176°; C7-O9-C10-F11 179°	0.00
2	C1-C2-C4-O5 173°; C2-C4-C6-C7 -62°; C4-C6-C7-O8 127°; C6-C7-O9-C10 179°; C7-O9-C10-F11 -61°	0.01
3	C1-C2-C4-O5 171°; C2-C4-C6-C7 -60°; C4-C6-C7-O8 131°; C6-C7-O9-C10 179°; C7-O9-C10-F11 62°	0.04
4	C1-C2-C4-O5 -174°; C2-C4-C6-C7 72°; C4-C6-C7-O8 15°; C6-C7-O9-C10 -177°; C7-O9-C10-F11 -62°	2.51